## Bond lengths and angles, calculated (gas phase, atoms numbered as in the SMILES, hydrogens last)

### CS[C@H]1CC[C@H](NNCN)CN[C@H]1C(F)(F)F

bond: length (Å)
- C1-S2: 1.799
- S2-C3: 1.822
- C3-C4: 1.536
- C4-C5: 1.527
- C5-C6: 1.521
- C6-N7: 1.460
- N7-N8: 1.426
- N8-C9: 1.450
- C9-N10: 1.462
- C6-C11: 1.525
- C11-N12: 1.460
- N12-C13: 1.452
- C13-C14: 1.527
- C14-F15: 1.332
- C14-F16: 1.345
- C14-F17: 1.336
- C13-C3: 1.537

angle: value (degrees)
- C1-S2-C3: 97.4
- S2-C3-C4: 113.7
- S2-C3-C13: 111.6
- C4-C3-C13: 114.3
- C3-C4-C5: 111.8
- C4-C5-C6: 115.0
- C5-C6-N7: 107.8
- C5-C6-C11: 114.2
- N7-C6-C11: 108.7
- C6-N7-N8: 110.8
- N7-N8-C9: 113.0
- N8-C9-N10: 112.7
- C6-C11-N12: 111.3
- C11-N12-C13: 117.2

### CS[C@H]1CC[C@H](NNCN)CN[C@@H]1C(F)(F)F

bond: length (Å)
- C1-S2: 1.802
- S2-C3: 1.822
- C3-C4: 1.538
- C4-C5: 1.528
- C5-C6: 1.520
- C6-N7: 1.460
- N7-N8: 1.425
- N8-C9: 1.450
- C9-N10: 1.462
- C6-C11: 1.532
- C11-N12: 1.451
- N12-C13: 1.453
- C13-C14: 1.526
- C14-F15: 1.333
- C14-F16: 1.337
- C14-F17: 1.343
- C13-C3: 1.542

angle: value (degrees)
- C1-S2-C3: 102.9
- S2-C3-C4: 104.1
- S2-C3-C13: 117.5
- C4-C3-C13: 111.5
- C3-C4-C5: 119.0
- C4-C5-C6: 114.2
- C5-C6-N7: 110.4
- C5-C6-C11: 112.3
- N7-C6-C11: 107.0
- C6-N7-N8: 110.8
- N7-N8-C9: 113.2
- N8-C9-N10: 112.8
- C6-C11-N12: 115.7
- C11-N12-C13: 116.5

### FC(F)(F)[C@H]1CSCC[C@@H]1Cl

bond: length (Å)
- F1-C2: 1.342
- C2-F3: 1.341
- C2-F4: 1.330
- C2-C5: 1.525
- C5-C6: 1.535
- C6-S7: 1.797
- S7-C8: 1.801
- C8-C9: 1.520
- C9-C10: 1.523
- C10-Cl11: 1.792
- C10-C5: 1.530

angle: value (degrees)
- F1-C2-F3: 106.8
- F1-C2-F4: 106.4
- F1-C2-C5: 110.8
- F3-C2-F4: 107.7
- F3-C2-C5: 111.4
- F4-C2-C5: 113.3
- C2-C5-C6: 108.4
- C2-C5-C10: 112.7
- C6-C5-C10: 109.7
- C5-C6-S7: 113.1
- C6-S7-C8: 96.6
- S7-C8-C9: 111.6
- C8-C9-C10: 113.0
- C9-C10-Cl11: 107.1